Calculated conformers (gas phase, atoms numbered as in the SMILES, hydrogens last, ±0.1 kcal/mol)

**O=C(NCCl)OCO**

conformer,shape,energy above the lowest (kcal/mol)
1,O1-C2-N3-C4 13°; C2-N3-C4-Cl5 85°; O1-C2-O6-C7 -1°; C2-O6-C7-O8 68°; O6-C7-O8-H14 -74°; hydrogen bond O8-H···O1 2.22 Å,0.00
2,O1-C2-N3-C4 -166°; C2-N3-C4-Cl5 79°; O1-C2-O6-C7 2°; C2-O6-C7-O8 -68°; O6-C7-O8-H14 73°; hydrogen bond O8-H···O1 2.20 Å,0.97
3,O1-C2-N3-C4 15°; C2-N3-C4-Cl5 85°; O1-C2-O6-C7 1°; C2-O6-C7-O8 178°; O6-C7-O8-H14 72°,4.03
4,O1-C2-N3-C4 -164°; C2-N3-C4-Cl5 76°; O1-C2-O6-C7 2°; C2-O6-C7-O8 179°; O6-C7-O8-H14 -71°,4.81

**O=C(NCCl)OC[N+](=O)[O-]**

conformer,shape,energy above the lowest (kcal/mol)
1,O1-C2-N3-C4 11°; C2-N3-C4-Cl5 88°; O1-C2-O6-C7 8°; C2-O6-C7-N8 81°; O6-C7-N8-O9 174°,0.00
2,O1-C2-N3-C4 -170°; C2-N3-C4-Cl5 79°; O1-C2-O6-C7 -7°; C2-O6-C7-N8 -80°; O6-C7-N8-O9 -176°,1.26

**O=C(NCF)OCCl**

conformer,shape,energy above the lowest (kcal/mol)
1,O1-C2-N3-C4 -167°; C2-N3-C4-F5 80°; O1-C2-O6-C7 0°; C2-O6-C7-Cl8 -176°,0.00
2,O1-C2-N3-C4 -8°; C2-N3-C4-F5 -97°; O1-C2-O6-C7 154°; C2-O6-C7-Cl8 85°,3.79
3,O1-C2-N3-C4 -1°; C2-N3-C4-F5 -179°; O1-C2-O6-C7 0°; C2-O6-C7-Cl8 -179°,3.97

**O=C(NCF)OCS**

conformer,shape,energy above the lowest (kcal/mol)
1,O1-C2-N3-C4 13°; C2-N3-C4-F5 86°; O1-C2-O6-C7 3°; C2-O6-C7-S8 77°; O6-C7-S8-H14 -79°,0.00
2,O1-C2-N3-C4 168°; C2-N3-C4-F5 -78°; O1-C2-O6-C7 2°; C2-O6-C7-S8 78°; O6-C7-S8-H14 -79°,1.01
3,O1-C2-N3-C4 -166°; C2-N3-C4-F5 79°; O1-C2-O6-C7 3°; C2-O6-C7-S8 77°; O6-C7-S8-H14 -79°,1.40
4,O1-C2-N3-C4 166°; C2-N3-C4-F5 -77°; O1-C2-O6-C7 -2°; C2-O6-C7-S8 176°; O6-C7-S8-H14 74°,3.30

**O=C(NCO)OCO**

conformer,shape,energy above the lowest (kcal/mol)
1,O1-C2-N3-C4 8°; C2-N3-C4-O5 67°; N3-C4-O5-H12 -71°; O1-C2-O6-C7 -2°; C2-O6-C7-O8 68°; hydrogen bond O8-H···O1 2.20 Å,0.00
2,O1-C2-N3-C4 172°; C2-N3-C4-O5 -71°; N3-C4-O5-H12 72°; O1-C2-O6-C7 1°; C2-O6-C7-O8 67°; hydrogen bond O8-H···O1 2.20 Å,1.89
3,O1-C2-N3-C4 -169°; C2-N3-C4-O5 67°; N3-C4-O5-H12 -72°; O1-C2-O6-C7 -2°; C2-O6-C7-O8 178°,5.87

**O=C(NCO)OCS**

conformer,shape,energy above the lowest (kcal/mol)
1,O1-C2-N3-C4 10°; C2-N3-C4-O5 65°; N3-C4-O5-H12 -70°; O1-C2-O6-C7 2°; C2-O6-C7-S8 78°,0.00
2,O1-C2-N3-C4 167°; C2-N3-C4-O5 -70°; N3-C4-O5-H12 70°; O1-C2-O6-C7 -3°; C2-O6-C7-S8 -79°,1.57
3,O1-C2-N3-C4 -172°; C2-N3-C4-O5 71°; N3-C4-O5-H12 -72°; O1-C2-O6-C7 -6°; C2-O6-C7-S8 -76°,1.92
4,O1-C2-N3-C4 10°; C2-N3-C4-O5 64°; N3-C4-O5-H12 -71°; O1-C2-O6-C7 0°; C2-O6-C7-S8 -177°,2.44